Computed conformers (gas phase, atoms numbered as in the SMILES, hydrogens last, ±0.4 kJ/mol)

FC(F)/C=C\C=N\Cl:

| conformer | shape | energy above the lowest (kJ/mol) |
| --- | --- | --- |
| 1 | F1-C2-C4-C5 -21°; C4-C5-C6-N7 179° | 0.00 |
| 2 | F1-C2-C4-C5 -59°; C4-C5-C6-N7 179° | 1.46 |
| 3 | F1-C2-C4-C5 -107°; C4-C5-C6-N7 27° | 4.97 |
| 4 | F1-C2-C4-C5 25°; C4-C5-C6-N7 54° | 25.60 |

12
FC(F)/C=C\C=N\Cl conformer 1, 0.00 kJ/mol
F 1.0336 -0.5084 -1.5192
C -0.3008 -0.7397 -1.6073
F -0.7056 -0.2868 -2.8231
C -1.0774 -0.0295 -0.5476
C -0.6406 0.4397 0.6275
C 0.7131 0.3689 1.1634
N 0.8864 0.9126 2.3127
Cl 2.5075 0.7770 2.8821
H -0.4490 -1.8198 -1.5945
H -2.1252 0.0799 -0.7938
H -1.3525 0.9257 1.2814
H 1.5106 -0.1196 0.6182

12
FC(F)/C=C\C=N\Cl conformer 2, 1.46 kJ/mol
F -0.7146 1.3444 -1.4438
C -0.8587 -0.0084 -1.5097
F 0.3081 -0.4944 -2.0172
C -1.1312 -0.5820 -0.1526
C -0.3106 -0.4523 0.8973
C 0.9600 0.2586 0.8717
N 1.6150 0.2947 1.9737
Cl 3.1017 1.1562 1.8439
H -1.6467 -0.2229 -2.2274
H -2.0577 -1.1262 -0.0423
H -0.5790 -0.8932 1.8475
H 1.3137 0.7256 -0.0412

12
FC(F)/C=C\C=N\Cl conformer 3, 4.97 kJ/mol
F 0.6591 -1.4290 -1.9047
C 1.1292 -0.5662 -0.9663
F 2.4854 -0.6939 -0.9613
C 0.6189 -0.9614 0.3783
C -0.3250 -0.3270 1.0820
C -1.0757 0.8657 0.6811
N -1.2729 1.1212 -0.5580
Cl -2.1549 2.5814 -0.8137
H 0.8749 0.4432 -1.2711
H 1.0990 -1.8364 0.7965
H -0.5641 -0.6997 2.0694
H -1.4739 1.5021 1.4679

12
FC(F)/C=C\C=N\Cl conformer 4, 25.60 kJ/mol
F 1.7916 -0.0006 0.1997
C 1.0576 0.8235 0.9834
F 0.9090 0.2205 2.1913
C -0.2814 1.1378 0.3880
C -0.9677 0.4061 -0.4917
C -0.6073 -0.9219 -1.0126
N -0.3684 -1.8597 -0.1803
Cl 0.0179 -3.3571 -0.9546
H 1.6423 1.7294 1.1408
H -0.6956 2.0846 0.7081
H -1.8916 0.8155 -0.8832
H -0.6065 -1.0781 -2.0891

CP(C)C1=CCC[C@H]1C=O:

| conformer | shape | energy above the lowest (kJ/mol) |
| --- | --- | --- |
| 1 | C1-P2-C4-C5 114°; C7-C8-C9-O10 -2° | 0.00 |
| 2 | C1-P2-C4-C5 -119°; C7-C8-C9-O10 -128° | 1.96 |
| 3 | C1-P2-C4-C5 21°; C7-C8-C9-O10 -122° | 2.28 |
| 4 | C1-P2-C4-C5 -117°; C7-C8-C9-O10 6° | 5.27 |

CC(C)(C)C/C=C/CCl:

| conformer | shape | energy above the lowest (kJ/mol) |
| --- | --- | --- |
| 1 | C1-C2-C5-C6 -60°; C2-C5-C6-C7 -115°; C6-C7-C8-Cl9 -116° | 0.00 |
| 2 | C1-C2-C5-C6 61°; C2-C5-C6-C7 -114°; C6-C7-C8-Cl9 118° | 0.86 |
| 3 | C1-C2-C5-C6 180°; C2-C5-C6-C7 -115°; C6-C7-C8-Cl9 0° | 3.86 |
| 4 | C1-C2-C5-C6 -179°; C2-C5-C6-C7 -2°; C6-C7-C8-Cl9 -117° | 15.37 |
| 5 | C1-C2-C5-C6 62°; C2-C5-C6-C7 0°; C6-C7-C8-Cl9 0° | 20.21 |

CC(C)(C)C/C=C\CCl:

| conformer | shape | energy above the lowest (kJ/mol) |
| --- | --- | --- |
| 1 | C1-C2-C5-C6 176°; C2-C5-C6-C7 106°; C6-C7-C8-Cl9 -116° | 0.00 |
| 2 | C1-C2-C5-C6 66°; C2-C5-C6-C7 -104°; C6-C7-C8-Cl9 -113° | 0.71 |